**Bonds broken and formed, computed (isolated molecules, 298.15 K, bond dissociation enthalpies in kcal/mol, from a machine-learned potential, ±0.5 kcal/mol)**

CCC(=O)N(C)CSC + C (methane) → CC (ethane) + CCC(=O)N(C)CS
Broken: C-S in CCC(=O)N(C)CSC 74.8, C-H in C (methane) 104.7
Formed: C-C in CC (ethane) 90.0, S-H in CCC(=O)N(C)CS 88.4
ΔH = 179.5 - 178.4 = 1.1 kcal/mol